**Electron affinities of radicals (calculated, isolated molecules, 298.15 K, ±0.4 kcal/mol)**

radical	anion	electron affinity (kcal/mol)
CC(=N[O])C1CO1	CC(=N[O-])C1CO1	40.2
[NH]C1C=CCC=C1	[NH-]C1C=CCC=C1	24.7
CCCC([O])CC#N	CCCC([O-])CC#N	61.5
CCCC(O)[CH]C#N	CCCC(O)[CH-]C#N	44.9